Dissociation curves (computed, gas phase, molecules kept rigid in the shapes that they have in contact, zero with the same shapes far apart, ±0.4 kJ/mol):

C=COCC#N and chloroform, ClC(Cl)Cl, C···Cl:

distance (Å)	interaction energy (kJ/mol)
3.37	-11.4
3.57	-18.1
3.77	-19.6
3.97	-18.7
4.17	-16.7
4.47	-13.3
4.77	-10.3
5.27	-6.7
5.77	-4.4
6.77	-2.2
7.77	-1.2
9.77	-0.5

O=C=C[SiH3] and hydrogen fluoride, F, O···H:

distance (Å)	interaction energy (kJ/mol)
1.48	-0.9
1.68	-15.4
1.88	-18.4
2.08	-17.0
2.28	-14.4
2.58	-10.5
2.88	-7.6
3.38	-4.6
3.88	-2.9
4.88	-1.4
5.88	-0.7
7.88	-0.3

CC[SiH3] and uracil, O=c1cc[nH]c(=O)[nH]1, Si···O:

distance (Å)	interaction energy (kJ/mol)
2.89	-11.7
3.09	-17.4
3.29	-18.8
3.49	-17.9
3.69	-16.1
3.99	-12.8
4.29	-9.8
4.79	-6.3
5.29	-4.0
6.29	-1.9
7.29	-1.0
9.29	-0.4

bromide, [Br-] and isobutane, CC(C)C, Br···H:

distance (Å)	interaction energy (kJ/mol)
2.58	-21.2
2.78	-25.7
2.98	-26.8
3.18	-26.0
3.38	-24.1
3.68	-20.5
3.98	-16.9
4.48	-11.9
4.98	-8.2
5.98	-4.0
6.98	-1.9
8.98	-0.6